# Calculated conformers (gas phase, atoms numbered as in the SMILES, hydrogens last, machine-learned potential, ±0.4 kJ/mol)

## C#C[C@]1(Br)C[C@H]2CSCCC[C@H]2[C@H](P(C)C)C1

conformer: shape | energy above the lowest (kJ/mol)
1: C12-C13-P14-C15 82°; C2 on C3 axial; Br4 on C3 equatorial; C7 on C6 equatorial; C11 on C12 axial; P14 on C13 axial | 0.0
2: C12-C13-P14-C15 -85° | 5.7
3: C12-C13-P14-C15 -24°; C2 on C3 axial; Br4 on C3 equatorial; C7 on C6 equatorial; C11 on C12 axial; P14 on C13 axial | 8.3
4: C12-C13-P14-C15 166° | 11.0
5: C12-C13-P14-C15 -78°; C2 on C3 equatorial; Br4 on C3 axial; C7 on C6 axial; C11 on C12 equatorial; P14 on C13 equatorial | 12.9

## C#C[C@]1(Br)C[C@H]2CSCCC[C@@H]2[C@H](P(C)C)C1

1: C12-C13-P14-C15 93°; C2 on C3 axial; Br4 on C3 equatorial; C7 on C6 equatorial; C11 on C12 equatorial; P14 on C13 axial | 0.0
2: C12-C13-P14-C15 158° | 3.7
3: C12-C13-P14-C15 159° | 3.8
4: C12-C13-P14-C15 -101° | 7.7
5: C12-C13-P14-C15 -176° | 10.5

## C#C[C@]1(Br)C[C@H]2CSCCC[C@@H]2[C@@H](P(C)C)C1

1: C12-C13-P14-C15 -179°; C2 on C3 axial; Br4 on C3 equatorial; C7 on C6 equatorial; C11 on C12 equatorial; P14 on C13 equatorial | 0.0
2: C12-C13-P14-C15 -105°; C2 on C3 axial; Br4 on C3 equatorial; C7 on C6 equatorial; C11 on C12 equatorial; P14 on C13 equatorial | 5.2
3: C12-C13-P14-C15 171°; C2 on C3 axial; Br4 on C3 equatorial; C7 on C6 equatorial; C11 on C12 equatorial; P14 on C13 equatorial | 11.2
4: C12-C13-P14-C15 -99°; C2 on C3 axial; Br4 on C3 equatorial; C7 on C6 equatorial; C11 on C12 equatorial; P14 on C13 equatorial | 11.7
5: C12-C13-P14-C15 28°; C2 on C3 axial; Br4 on C3 equatorial; C7 on C6 equatorial; C11 on C12 equatorial; P14 on C13 equatorial | 24.0

## C=C[SiH2]COC

1: C1-C2-Si3-C4 120°; C2-Si3-C4-O5 59°; Si3-C4-O5-C6 180° | 0.0
2: C1-C2-Si3-C4 -10°; C2-Si3-C4-O5 63°; Si3-C4-O5-C6 178° | 0.8
3: C1-C2-Si3-C4 -115°; C2-Si3-C4-O5 -177°; Si3-C4-O5-C6 -179° | 1.6
4: C1-C2-Si3-C4 116°; C2-Si3-C4-O5 175°; Si3-C4-O5-C6 79° | 8.8
5: C1-C2-Si3-C4 -179°; C2-Si3-C4-O5 -180°; Si3-C4-O5-C6 180° | 8.9